## Reaction thermochemistry (computed, isolated molecules, 298.15 K, machine-learned potential, ±3 kJ/mol)

reaction: type, ΔH (kJ/mol), ΔG (kJ/mol), log10 K
COP(OC)OCCC#N + chlorine (ClCl) -> COP(OC)OCC(Cl)C#N + hydrogen chloride (Cl): chlorination of a saturated carbon, -98, -96, 16.7
O=[N+]([O-])CNS(=O)(=O)CF + chlorine (ClCl) -> O=[N+]([O-])CNS(=O)(=O)C(F)Cl + hydrogen chloride (Cl): chlorination of a saturated carbon, -107, -104, 18.3
NCCSc1cnns1 + methane (C) -> ethylamine (CCN) + CSc1cnns1: exchange of groups with methane, 18, 8, -1.4
Brc1c[nH]c2ccccc12 + chlorine (ClCl) -> Clc1ccc2[nH]cc(Br)c2c1 + hydrogen chloride (Cl): chlorination of the aromatic ring, -121, -120, 20.9